Computed geometry (gas phase, Å, at the energy minimum)

C[S@@](=O)[C@H]1CCC=C1C1CCC1, C10H16OS:

28
C[S@@](=O)[C@H]1CCC=C1C1CCC1 C10H16OS
C -0.300 -0.657 3.533
S 0.150 -1.377 1.948
O -1.084 -2.031 1.445
C 0.355 0.204 1.057
C 1.712 0.836 1.412
C 2.663 0.424 0.273
C 1.720 0.058 -0.838
C 0.453 -0.065 -0.426
C -0.743 -0.404 -1.236
C -1.884 0.644 -1.337
C -2.092 0.186 -2.797
C -0.659 -0.390 -2.776
H -1.225 -0.097 3.396
H 0.498 -0.018 3.903
H -0.464 -1.485 4.218
H -0.512 0.814 1.320
H 1.596 1.919 1.431
H 2.081 0.530 2.391
H 3.280 -0.433 0.557
H 3.345 1.229 -0.000
H 2.045 -0.111 -1.855
H -1.169 -1.344 -0.882
H -1.482 1.658 -1.298
H -2.716 0.553 -0.643
H -2.322 0.947 -3.539
H -2.835 -0.608 -2.856
H 0.063 0.353 -3.118
H -0.474 -1.334 -3.284

Rotational constants (GHz): 1.206, 0.609, 0.468

C[S@@](=O)[C@@H]1CCC=C1Cc1ccccc1, C13H16OS:

31
C[S@@](=O)[C@@H]1CCC=C1Cc1ccccc1 C13H16OS
C 1.885 -0.129 2.915
S 0.160 -0.518 2.608
O -0.573 0.773 2.684
C 0.292 -0.987 0.841
C 1.123 -2.271 0.670
C 2.445 -1.830 0.006
C 2.148 -0.437 -0.469
C 0.978 0.033 -0.022
C 0.371 1.374 -0.311
C -0.980 1.233 -0.975
C -2.153 1.339 -0.230
C -3.392 1.170 -0.841
C -3.471 0.892 -2.201
C -2.303 0.783 -2.950
C -1.066 0.950 -2.338
H 2.497 -1.019 2.783
H 1.933 0.204 3.949
H 2.202 0.666 2.244
H -0.758 -1.118 0.572
H 1.277 -2.794 1.616
H 0.585 -2.954 0.016
H 2.723 -2.494 -0.813
H 3.284 -1.836 0.707
H 2.823 0.128 -1.099
H 1.048 1.936 -0.957
H 0.249 1.922 0.624
H -2.085 1.540 0.832
H -4.296 1.255 -0.254
H -4.433 0.761 -2.675
H -2.356 0.569 -4.009
H -0.158 0.861 -2.921

Rotational constants (GHz): 0.936, 0.377, 0.312